Distorted molecules, computed forces (eV/Å, ±0.009) and positions (Å). Atoms in the order of the SMILES, hydrogens last

CO/C=N\OC(=O)CCC(=O)O:

Energy above the relaxed shape: 4.926 eV

{"atoms": ["C", "O", "C", "N", "O", "C", "O", "C", "C", "C", "O", "O", "H", "H", "H", "H", "H", "H", "H", "H", "H"],
 "forces": [[-7.277, -0.85, 0.738], [0.346, 1.887, 1.178], [9.543, -1.854, 2.628], [-7.32, 0.301, -8.086], [-1.37, -1.058, 2.799], [-3.878, 4.393, 2.947], [4.06, -2.311, -0.782], [8.74, -4.887, 3.887], [-7.846, 3.234, -6.664], [-5.847, -8.211, -5.356], [4.509, 6.11, 3.101], [2.916, 2.798, 2.324], [5.685, -1.624, -2.444], [0.542, 0.559, 0.381], [-0.474, 1.389, 0.607], [-0.564, 0.494, 1.992], [-0.87, 3.266, -0.827], [-2.322, -1.414, 0.159], [1.701, 0.38, 0.248], [0.578, 0.187, 1.434], [-0.852, -2.788, -0.265]],
 "positions": [[2.787, -0.329, 3.624], [1.831, -0.473, 2.477], [0.527, -0.037, 2.792], [-0.36, -0.187, 2.051], [0.174, -0.303, 0.498], [-0.913, -0.435, -0.335], [-2.091, -0.029, -0.071], [-0.404, -0.653, -1.66], [-1.195, -0.396, -2.701], [-1.45, 1.235, -2.795], [-0.776, 2.032, -2.414], [-2.587, 1.479, -3.776], [3.68, -0.533, 3.349], [2.409, -1.109, 4.299], [2.799, 0.632, 4.039], [0.359, 0.14, 3.796], [-0.035, -1.895, -1.531], [0.655, -0.071, -1.718], [-2.285, -0.777, -2.617], [-0.977, -0.669, -3.777], [-2.451, 2.513, -3.809]]}

Bond to hydrogen, length, relaxed length, force on H away from its neighbour:
C1–H13 0.956 1.083 6.357
C1–H14 1.099 1.089 -0.349
C1–H15 1.047 1.088 1.510
C3–H16 1.033 1.083 2.112
C8–H17 1.302 1.090 -3.444
C8–H18 1.210 1.088 -2.720
C9–H19 1.158 1.088 -1.709
C9–H20 1.131 1.091 -1.298
O12–H21 1.043 0.965 -2.865

c1ccc(CCOCOC[C@@H]2CO2)cc1:

Energy above the relaxed shape: 10.818 eV

{"atoms": ["C", "C", "C", "C", "C", "C", "O", "C", "O", "C", "C", "C", "O", "C", "C", "H", "H", "H", "H", "H", "H", "H", "H", "H", "H", "H", "H", "H", "H", "H", "H"],
 "forces": [[-1.501, 4.887, -9.283], [-1.946, -3.65, 12.824], [16.264, -9.675, 3.269], [0.347, 3.709, -9.589], [-0.868, -0.036, 0.506], [-2.694, 2.493, 3.489], [-1.972, 4.66, 2.583], [-0.362, -1.173, -1.962], [1.65, -6.272, 0.684], [-2.093, 9.647, -2.445], [-1.758, -2.422, -2.419], [-4.823, -0.034, -3.993], [-0.644, -0.771, 7.389], [-0.137, -1.631, 6.647], [4.209, -6.219, 5.817], [-1.472, 0.124, 1.308], [0.973, 3.658, -9.96], [-13.219, 7.018, -2.034], [-0.362, -0.146, 2.889], [-0.614, -1.054, -0.223], [0.588, 0.546, -1.391], [1.713, -1.211, -0.321], [0.266, -0.183, -3.244], [1.482, -0.09, -0.475], [1.698, -0.351, 1.825], [-1.54, -0.678, -0.467], [2.235, -4.111, -1.983], [2.504, -0.217, 1.605], [3.064, 1.34, 1.18], [0.855, 0.081, -2.5], [-1.845, 1.756, 0.277]],
 "positions": [[3.839, 1.506, -1.217], [2.652, 2.329, -1.801], [1.552, 2.641, -0.937], [1.578, 1.881, 0.728], [0.324, 2.041, 1.341], [-0.546, 0.796, 1.108], [-0.967, 0.691, -0.18], [-0.448, -0.278, -0.86], [-0.881, -1.436, -0.393], [-2.184, -1.946, -0.587], [-2.484, -3.148, -0.041], [-3.763, -3.564, 0.596], [-2.563, -3.317, 1.228], [2.632, 1.135, 0.78], [3.729, 1.118, -0.044], [4.739, 1.365, -1.91], [2.793, 2.625, -2.643], [0.777, 3.015, -0.99], [0.646, 2.104, 2.322], [-0.041, 3.069, 1.13], [-1.447, 0.881, 1.831], [-0.231, -0.09, 1.587], [-0.951, -0.064, -1.738], [0.603, -0.288, -0.817], [-2.683, -1.822, -1.67], [-2.632, -1.121, 0.014], [-1.96, -3.815, -0.543], [-4.687, -2.841, 0.4], [-4.422, -4.561, 0.353], [2.632, 0.69, 1.899], [4.612, 0.364, 0.216]]}

Bond to hydrogen, length, relaxed length, force on H away from its neighbour:
C1–H16 1.145 1.081 -1.965
C2–H17 0.904 1.082 10.631
C3–H18 0.862 1.082 15.052
C5–H19 1.034 1.093 2.618
C5–H20 1.111 1.092 -0.731
C6–H21 1.158 1.090 -1.286
C6–H22 1.055 1.092 1.382
C8–H23 1.034 1.094 2.587
C8–H24 1.052 1.089 1.462
C10–H25 1.199 1.099 -2.392
C10–H26 1.115 1.091 -0.135
C11–H27 0.986 1.085 4.980
C12–H28 1.190 1.083 -2.341
C12–H29 1.220 1.083 -2.986
C14–H30 1.204 1.082 -2.353
C15–H31 1.190 1.081 -2.421